Vibrations, calculated (isolated molecules, harmonic):

**O=[N+]([O-])C/C(O)=C\S, C3H5NO3S**

Frequencies (harmonic, cm-1): 45, 69, 184, 192, 210, 255, 385, 454, 475, 525, 572, 618, 765, 826, 846, 933, 943, 962, 1014, 1203, 1246, 1295, 1334, 1395, 1417, 1472, 1616, 1714, 2686, 3088, 3192, 3198, 3694
Zero-point energy: 232.2 kJ/mol
Entropy at 298.15 K (vibrations below 60 cm^-1 counted as 60): 385.1 J/(mol K)
Rotational constants (GHz): 2.918, 1.047, 0.811

**O=[N+]([O-])C/C(O)=C/c1ccc(F)cc1, C9H8FNO3**

Frequencies (harmonic, cm-1): 33, 41, 62, 84, 121, 202, 242, 288, 305, 390, 414, 422, 429, 496, 514, 553, 576, 611, 642, 663, 729, 794, 804, 826, 844, 864, 870, 928, 937, 961, 986, 1013, 1035, 1120, 1183, 1187, 1221, 1236, 1271, 1319, 1335, 1336, 1379, 1401, 1424, 1452, 1472, 1552, 1616, 1634, 1656, 1742, 3080, 3179, 3183, 3196, 3212, 3217, 3246, 3695
Zero-point energy: 426.0 kJ/mol
Entropy at 298.15 K (vibrations below 60 cm^-1 counted as 60): 461.7 J/(mol K)
Rotational constants (GHz): 2.318, 0.258, 0.241